# Bond lengths and angles, calculated (isolated molecules, atoms numbered as in the SMILES, hydrogens last)

## N#CCNS(=O)(=O)CC=O

| bond | length (Å) |
| --- | --- |
| N1#C2 | 1.156 |
| C2-C3 | 1.475 |
| C3-N4 | 1.452 |
| N4-S5 | 1.636 |
| S5=O6 | 1.420 |
| S5=O7 | 1.426 |
| S5-C8 | 1.783 |
| C8-C9 | 1.510 |
| C9=O10 | 1.206 |

| angle | value (degrees) |
| --- | --- |
| N1-C2-C3 | 176.1 |
| C2-C3-N4 | 113.4 |
| C3-N4-S5 | 119.1 |
| N4-S5-O6 | 106.7 |
| N4-S5-O7 | 106.5 |
| N4-S5-C8 | 107.0 |
| O6-S5-O7 | 122.5 |
| O6-S5-C8 | 106.5 |
| O7-S5-C8 | 106.8 |
| S5-C8-C9 | 114.6 |
| C8-C9-O10 | 124.8 |

## NN[C@@H]1C[C@@H](Cl)[C@@H]1N

| bond | length (Å) |
| --- | --- |
| N1-N2 | 1.429 |
| N2-C3 | 1.452 |
| C3-C4 | 1.543 |
| C4-C5 | 1.532 |
| C5-Cl6 | 1.777 |
| C5-C7 | 1.542 |
| C7-N8 | 1.440 |
| C7-C3 | 1.552 |

| angle | value (degrees) |
| --- | --- |
| N1-N2-C3 | 113.4 |
| N2-C3-C4 | 111.4 |
| N2-C3-C7 | 110.4 |
| C4-C3-C7 | 88.4 |
| C3-C4-C5 | 88.1 |
| C4-C5-Cl6 | 118.2 |
| C4-C5-C7 | 89.2 |
| Cl6-C5-C7 | 117.5 |
| C5-C7-N8 | 121.1 |
| C5-C7-C3 | 87.5 |
| N8-C7-C3 | 117.1 |

## NN[C@@H]1C[C@@H](Cl)[C@H]1N

| bond | length (Å) |
| --- | --- |
| N1-N2 | 1.433 |
| N2-C3 | 1.439 |
| C3-C4 | 1.539 |
| C4-C5 | 1.537 |
| C5-Cl6 | 1.783 |
| C5-C7 | 1.560 |
| C7-N8 | 1.436 |
| C7-C3 | 1.548 |

| angle | value (degrees) |
| --- | --- |
| N1-N2-C3 | 112.9 |
| N2-C3-C4 | 117.5 |
| N2-C3-C7 | 120.9 |
| C4-C3-C7 | 88.4 |
| C3-C4-C5 | 88.8 |
| C4-C5-Cl6 | 112.0 |
| C4-C5-C7 | 88.0 |
| Cl6-C5-C7 | 111.7 |
| C5-C7-N8 | 124.1 |
| C5-C7-C3 | 87.7 |
| N8-C7-C3 | 117.9 |

## NN[C@@H]1C[C@H](Cl)[C@@H]1N

| bond | length (Å) |
| --- | --- |
| N1-N2 | 1.426 |
| N2-C3 | 1.443 |
| C3-C4 | 1.543 |
| C4-C5 | 1.531 |
| C5-Cl6 | 1.773 |
| C5-C7 | 1.558 |
| C7-N8 | 1.440 |
| C7-C3 | 1.558 |

| angle | value (degrees) |
| --- | --- |
| N1-N2-C3 | 113.5 |
| N2-C3-C4 | 114.9 |
| N2-C3-C7 | 114.7 |
| C4-C3-C7 | 89.6 |
| C3-C4-C5 | 87.9 |
| C4-C5-Cl6 | 117.9 |
| C4-C5-C7 | 90.1 |
| Cl6-C5-C7 | 117.6 |
| C5-C7-N8 | 118.4 |
| C5-C7-C3 | 86.4 |
| N8-C7-C3 | 111.6 |

## CC(=O)C/C=C(/O)C[S@@](C)=O

| bond | length (Å) |
| --- | --- |
| C1-C2 | 1.504 |
| C2=O3 | 1.215 |
| C2-C4 | 1.516 |
| C4-C5 | 1.509 |
| C5=C6 | 1.340 |
| C6-O7 | 1.355 |
| C6-C8 | 1.498 |
| C8-S9 | 1.816 |
| S9-C10 | 1.789 |
| S9=O11 | 1.498 |

| angle | value (degrees) |
| --- | --- |
| C1-C2-O3 | 122.1 |
| C1-C2-C4 | 116.9 |
| O3-C2-C4 | 121.0 |
| C2-C4-C5 | 109.3 |
| C4-C5-C6 | 124.4 |
| C5-C6-O7 | 119.8 |
| C5-C6-C8 | 124.2 |
| O7-C6-C8 | 115.9 |
| C6-C8-S9 | 112.8 |
| C8-S9-C10 | 98.4 |
| C8-S9-O11 | 105.1 |
| C10-S9-O11 | 106.6 |

## CC(=O)C/C=C(\O)C[S@@](C)=O

| bond | length (Å) |
| --- | --- |
| C1-C2 | 1.505 |
| C2=O3 | 1.211 |
| C2-C4 | 1.521 |
| C4-C5 | 1.500 |
| C5=C6 | 1.339 |
| C6-O7 | 1.359 |
| C6-C8 | 1.495 |
| C8-S9 | 1.819 |
| S9-C10 | 1.790 |
| S9=O11 | 1.497 |

| angle | value (degrees) |
| --- | --- |
| C1-C2-O3 | 122.5 |
| C1-C2-C4 | 116.1 |
| O3-C2-C4 | 121.3 |
| C2-C4-C5 | 109.1 |
| C4-C5-C6 | 123.5 |
| C5-C6-O7 | 121.1 |
| C5-C6-C8 | 122.8 |
| O7-C6-C8 | 116.1 |
| C6-C8-S9 | 112.5 |
| C8-S9-C10 | 98.0 |
| C8-S9-O11 | 104.6 |
| C10-S9-O11 | 106.5 |